Computed electron affinities of radicals (gas phase, 298.15 K, ±2 kJ/mol)

radical: anion, electron affinity (kJ/mol)
[O]S(=O)(=O)COC(F)(F)F: O=S(=O)([O-])COC(F)(F)F, 489.2
O=S(=O)(O)[CH]OC(F)(F)F: O=S(=O)(O)[CH-]OC(F)(F)F, 268.0
[O]S(=O)(=O)COc1ccccc1: O=S(=O)([O-])COc1ccccc1, 469.9
O=S(=O)(O)[CH]Oc1ccccc1: O=S(=O)(O)[CH-]Oc1ccccc1, 226.4
[O]S(=O)(=O)CS: O=S(=O)([O-])CS, 462.4
O=S(=O)(O)[CH]S: O=S(=O)(O)[CH-]S, 229.2
O=S(=O)(O)C[S]: O=S(=O)(O)C[S-], 332.3